# Conformers (computed, isolated molecules, atoms numbered as in the SMILES, hydrogens last, ±0.1 kcal/mol)

## N#Cc1ccc(C=C=CB(O)O)cc1

conformer	shape	ΔE (kcal/mol)
1	C5-C6-C7-C8 2°; C8-C9-B10-O11 -180°; C9-B10-O11-H19 -180°; C9-B10-O12-H20 -1°	0.00
2	C5-C6-C7-C8 1°; C8-C9-B10-O11 -177°; C9-B10-O11-H19 1°; C9-B10-O12-H20 -180°	1.91
3	C5-C6-C7-C8 -178°; C8-C9-B10-O11 -179°; C9-B10-O11-H19 180°; C9-B10-O12-H20 -179°	3.89

## Cc1ccc(CC(=N)OCC(F)F)cc1

conformer	shape	ΔE (kcal/mol)
1	C4-C5-C6-C7 -87°; C5-C6-C7-N8 1°; C6-C7-O9-C10 -177°; C7-O9-C10-C11 -78°; O9-C10-C11-F12 -60°	0.00
2	C4-C5-C6-C7 -90°; C5-C6-C7-N8 4°; C6-C7-O9-C10 -178°; C7-O9-C10-C11 -77°; O9-C10-C11-F12 -58°	0.01
3	C4-C5-C6-C7 -90°; C5-C6-C7-N8 2°; C6-C7-O9-C10 179°; C7-O9-C10-C11 -177°; O9-C10-C11-F12 69°	0.51
4	C4-C5-C6-C7 88°; C5-C6-C7-N8 1°; C6-C7-O9-C10 -179°; C7-O9-C10-C11 179°; O9-C10-C11-F12 174°	0.52
5	C4-C5-C6-C7 -89°; C5-C6-C7-N8 0°; C6-C7-O9-C10 179°; C7-O9-C10-C11 -180°; O9-C10-C11-F12 59°	1.50

## C[Si](C)(C)[C@H]1CC[C@H]2[C@@H]1CC[C@@H]2NC(=O)c1nnccc1B(O)O

conformer	shape	ΔE (kcal/mol)
1	C1-Si2-C5-C6 -56°; C11-C12-N13-C14 126°; C12-N13-C14-O15 0°; N13-C14-C16-N17 -3°; C20-C21-B22-O23 80°	0.00
2	C1-Si2-C5-C6 175°; C11-C12-N13-C14 112°; C12-N13-C14-O15 1°; N13-C14-C16-N17 -2°; C20-C21-B22-O23 80°	0.61
3	C1-Si2-C5-C6 62°; C11-C12-N13-C14 122°; C12-N13-C14-O15 0°; N13-C14-C16-N17 -2°; C20-C21-B22-O23 81°	0.64
4	C1-Si2-C5-C6 -176°; C11-C12-N13-C14 118°; C12-N13-C14-O15 0°; N13-C14-C16-N17 0°; C20-C21-B22-O23 83°	2.79
5	C1-Si2-C5-C6 52°; C11-C12-N13-C14 172°; C12-N13-C14-O15 -3°; N13-C14-C16-N17 -1°; C20-C21-B22-O23 -82°	3.83